Computed positions (Å), relaxed molecules. Atoms in no particular order

25
C9H13FO2
H -1.78 0.24 0.72
H 4.24 1.24 -1.69
H 2.35 1.96 -0.31
C -0.10 1.81 -1.71
C 0.82 0.70 -1.28
C 2.22 1.22 -1.10
F -1.36 1.31 -1.98
H -3.73 -1.80 2.03
C 3.25 0.83 -1.83
O 0.29 0.19 -0.07
H 0.28 2.29 -2.61
O -2.90 0.09 2.52
C -2.06 -0.46 1.49
C 0.20 -1.62 1.51
H 0.93 -1.72 -0.48
H -4.19 -0.42 0.91
H 1.95 -0.81 0.63
C -1.03 -1.39 1.99
C 0.91 -1.01 0.35
H 0.82 -0.08 -2.05
H 3.14 0.08 -2.61
H 0.79 -2.38 2.02
C -3.47 -0.84 1.61
H -0.20 2.55 -0.91
H -1.34 -1.96 2.85

Bonds of each atom but hydrogen, with their lengths:
C4: C5 1.50, F7 1.38, H11 1.09, H24 1.09
C5: C4 1.50, C6 1.50, O10 1.42, H20 1.10
C6: H3 1.09, C5 1.50, C9 1.32
F7: C4 1.38
C9: H2 1.08, C6 1.32, H21 1.09
O10: C5 1.42, C19 1.41
O12: C13 1.44, C23 1.42
C13: H1 1.08, O12 1.44, C18 1.48, C23 1.47
C14: C18 1.34, C19 1.49, H22 1.09
C18: C13 1.48, C14 1.34, H25 1.08
C19: O10 1.41, C14 1.49, H15 1.09, H17 1.10
C23: H8 1.08, O12 1.42, C13 1.47, H16 1.09

Double bonds: C6=C9, C14=C18

SMILES: C=C[C@H](CF)OC/C=C\[C@H]1CO1

Atoms in the order of the SMILES: C9, C6, C5, C4, F7, O10, C19, C14, C18, C13, C23, O12

22
C10H7N3O2
C -2.30 -0.46 -0.46
C 1.89 -0.42 1.29
N -0.35 -1.61 -1.39
C -1.61 -1.45 -1.29
O 3.75 2.57 0.89
C 0.53 -0.79 -0.66
N -4.97 1.30 0.97
H -4.23 -1.08 -1.07
C 1.03 0.38 -1.24
H 0.70 0.67 -2.23
C 2.37 0.74 0.70
C -4.36 0.54 0.33
N 3.35 1.55 1.43
H -1.72 0.22 0.15
C 1.95 1.15 -0.55
H -2.24 -2.11 -1.88
H 0.59 -2.11 1.03
H 2.25 -0.71 2.27
C -3.64 -0.40 -0.46
H 2.35 2.06 -0.97
O 3.70 1.16 2.53
C 0.97 -1.19 0.60

Bonds of each atom but hydrogen, with their lengths:
C1: C4 1.46, H14 1.08, C19 1.34
C2: C11 1.39, H18 1.08, C22 1.38
N3: C4 1.27, C6 1.41
C4: C1 1.46, N3 1.27, H16 1.09
O5: N13 1.22
C6: N3 1.41, C9 1.40, C22 1.39
N7: C12 1.17
C9: C6 1.40, H10 1.08, C15 1.38
C11: C2 1.39, N13 1.47, C15 1.38
C12: N7 1.17, C19 1.42
N13: O5 1.22, C11 1.47, O21 1.22
C15: C9 1.38, C11 1.38, H20 1.08
C19: C1 1.34, H8 1.09, C12 1.42
O21: N13 1.22
C22: C2 1.38, C6 1.39, H17 1.08

Double bonds: C1=C19, N3=C4, O5=N13
Triple bond: N7#C12
Aromatic bonds: C2:C11, C2:C22, C6:C9, C6:C22, C9:C15, C11:C15

SMILES: N#C/C=C/C=N\c1ccc([N+](=O)[O-])cc1

Atoms in the order of the SMILES: N7, C12, C19, C1, C4, N3, C6, C9, C15, C11, N13, O5, O21, C2, C22

32
C15H14O2S
H 0.84 0.27 4.15
H 5.40 -2.46 0.69
H 1.18 -0.52 -2.45
C -1.98 1.98 -0.47
H 0.69 -3.06 1.38
C 4.40 -2.16 0.43
O -1.24 0.23 -1.97
H 5.09 -0.43 -0.55
C 4.25 -1.03 -0.26
C 0.58 -1.62 3.06
H -5.28 2.09 -2.48
H -4.96 3.62 -0.56
H -0.69 -0.25 -0.03
O 3.09 -0.47 -0.71
C -4.18 2.92 -0.83
C 0.88 -0.60 -1.41
C 1.47 -1.10 0.98
C -3.37 1.16 -2.27
H -1.05 1.97 0.07
S 1.65 0.37 1.86
H 0.12 -2.23 3.82
C -0.33 -0.20 -1.05
C -2.99 2.88 -0.12
C 0.94 -0.32 3.25
H -2.84 3.55 0.71
C -4.36 2.06 -1.92
H -3.50 0.49 -3.11
H 3.58 -2.78 0.77
H 2.05 -2.24 -0.71
C -2.19 1.12 -1.54
C 1.88 -1.18 -0.46
C 0.89 -2.07 1.74

Bonds of each atom but hydrogen, with their lengths:
C4: H19 1.08, C23 1.40, C30 1.39
C6: H2 1.08, C9 1.33, H28 1.08
O7: C22 1.36, C30 1.37
C9: C6 1.33, H8 1.07, O14 1.36
C10: H21 1.08, C24 1.36, C32 1.43
O14: C9 1.36, C31 1.43
C15: H12 1.08, C23 1.39, C26 1.40
C16: H3 1.09, C22 1.32, C31 1.50
C17: S20 1.72, C31 1.50, C32 1.36
C18: C26 1.38, H27 1.08, C30 1.39
S20: C17 1.72, C24 1.71
C22: O7 1.36, H13 1.08, C16 1.32
C23: C4 1.40, C15 1.39, H25 1.08
C24: H1 1.08, C10 1.36, S20 1.71
C26: H11 1.08, C15 1.40, C18 1.38
C30: C4 1.39, O7 1.37, C18 1.39
C31: O14 1.43, C16 1.50, C17 1.50, H29 1.10
C32: H5 1.07, C10 1.43, C17 1.36

Double bonds: C6=C9, C16=C22
Aromatic bonds: C4:C23, C4:C30, C10:C24, C10:C32, C15:C23, C15:C26, C17:S20, C17:C32, C18:C26, C18:C30, S20:C24

SMILES: C=CO[C@H](/C=C/Oc1ccccc1)c1cccs1

Atoms in the order of the SMILES: C6, C9, O14, C31, C16, C22, O7, C30, C4, C23, C15, C26, C18, C17, C32, C10, C24, S20